## Conformers, computed (gas phase, atoms numbered as in the SMILES, hydrogens last, from a machine-learned potential, ±0.4 kJ/mol)

### Nc1cnc2nc(S(N)(=O)=O)ncc2n1

conformer	shape	ΔE (kJ/mol)
1	H16-N1-C2-C3 169°; N6-C7-S8-N9 4°; C7-S8-N9-H19 -61°	0.0
2	H16-N1-C2-C3 -169°; N6-C7-S8-N9 -146°; C7-S8-N9-H19 74°	4.4
3	H16-N1-C2-C3 -168°; N6-C7-S8-N9 180°; C7-S8-N9-H19 -111°	15.3

### CC(C)C1(C(=O)O)CCCCCC1

conformer	shape	ΔE (kJ/mol)
1	C1-C2-C4-C5 172°; C2-C4-C5-O6 115°; C4-C5-O7-H21 180°	0.0
2	C1-C2-C4-C5 48°; C2-C4-C5-O6 -121°; C4-C5-O7-H21 -179°	0.3
3	C1-C2-C4-C5 -74°; C2-C4-C5-O6 82°; C4-C5-O7-H21 177°	2.9
4	C1-C2-C4-C5 169°; C2-C4-C5-O6 -56°; C4-C5-O7-H21 180°	7.1
5	C1-C2-C4-C5 64°; C2-C4-C5-O6 -97°; C4-C5-O7-H21 -178°	7.3

### COC[C@@H]1C=C[C@H](C(N)=O)C=C1

conformer	shape	ΔE (kJ/mol)
1	C1-O2-C3-C4 180°; O2-C3-C4-C5 62°; C6-C7-C8-N9 -52°; C7-C8-N9-H22 -172°; hydrogen bond N9-H···O2 2.03 Å	0.0
2	C1-O2-C3-C4 180°; O2-C3-C4-C5 -174°; C6-C7-C8-N9 -100°; C7-C8-N9-H22 2°	10.7
3	C1-O2-C3-C4 76°; O2-C3-C4-C5 -178°; C6-C7-C8-N9 -101°; C7-C8-N9-H22 3°	15.6
4	C1-O2-C3-C4 -73°; O2-C3-C4-C5 -58°; C6-C7-C8-N9 -94°; C7-C8-N9-H22 171°	17.3